**Deprotonation enthalpies, computed (isolated molecules, 298.15 K, from a machine-learned potential, ±0.02 eV)**

NCC1COC1=O:

ion formed: atom; deprotonation enthalpy (eV)
NC[C-]1COC1=O: C; 15.914
[NH-]CC1COC1=O: N; 16.620

O=CC1COC(Cl)C1:

O=C[C-]1COC(Cl)C1: C; 15.300